**Conformers, computed (isolated molecules, atoms numbered as in the SMILES, hydrogens last, ±0.4 kJ/mol)**

C=C(C)[C@@]1(O)c2cc(OC)ccc2CC[C@H]1OCC:

conformer,shape,ΔE (kJ/mol)
1,C1-C2-C4-O5 -144°; C2-C4-O5-H25 -73°; C7-C8-O9-C10 0°; C15-C16-O17-C18 -87°; C16-O17-C18-C19 -86°,0.0
2,C1-C2-C4-O5 -142°; C2-C4-O5-H25 -73°; C7-C8-O9-C10 -180°; C15-C16-O17-C18 -80°; C16-O17-C18-C19 -177°; hydrogen bond O5-H···O17 2.28 Å,0.2
3,C1-C2-C4-O5 -4°; C2-C4-O5-H25 162°; C7-C8-O9-C10 0°; C15-C16-O17-C18 -160°; C16-O17-C18-C19 172°,0.4
4,C1-C2-C4-O5 -148°; C2-C4-O5-H25 172°; C7-C8-O9-C10 3°; C15-C16-O17-C18 -84°; C16-O17-C18-C19 179°,3.7
5,C1-C2-C4-O5 -143°; C2-C4-O5-H25 -72°; C7-C8-O9-C10 -179°; C15-C16-O17-C18 -86°; C16-O17-C18-C19 -84°,4.1

CC[C@@H]1CCCC[C@@H]1P(C)C:

conformer,shape,ΔE (kJ/mol)
1,C1-C2-C3-C4 -59°; C7-C8-P9-C10 174°; C2 on C3 axial; P9 on C8 equatorial,0.0
2,C1-C2-C3-C4 -169°; C7-C8-P9-C10 143°; C2 on C3 equatorial; P9 on C8 axial,2.5
3,C1-C2-C3-C4 -67°; C7-C8-P9-C10 144°; C2 on C3 equatorial; P9 on C8 axial,3.0
4,C1-C2-C3-C4 -132°; C7-C8-P9-C10 166°; C2 on C3 axial; P9 on C8 equatorial,5.5
5,C1-C2-C3-C4 -141°; C7-C8-P9-C10 66°; C2 on C3 axial; P9 on C8 equatorial,10.5

CC[C@@H]1CCCC[C@H]1P(C)C:

conformer,shape,ΔE (kJ/mol)
1,C1-C2-C3-C4 69°; C7-C8-P9-C10 -42°; C2 on C3 equatorial; P9 on C8 equatorial,0.0
2,C1-C2-C3-C4 -56°; C7-C8-P9-C10 -142°; C2 on C3 equatorial; P9 on C8 equatorial,0.6
3,C1-C2-C3-C4 61°; C7-C8-P9-C10 -47°; C2 on C3 equatorial; P9 on C8 equatorial,1.3
4,C1-C2-C3-C4 -61°; C7-C8-P9-C10 -165°; C2 on C3 axial; P9 on C8 axial,1.9
5,C1-C2-C3-C4 -134°; C7-C8-P9-C10 48°; C2 on C3 equatorial; P9 on C8 equatorial,5.9

CC(=O)CC(O)(O)CCO:

conformer,shape,ΔE (kJ/mol)
1,C1-C2-C4-C5 124°; C2-C4-C5-O6 62°; C4-C5-O6-H16 -40°; C4-C5-O7-H17 171°; C4-C5-C8-C9 -68°; hydrogen bond O6-H···O3 1.89 Å; hydrogen bond O10-H···O6 1.98 Å,0.0
2,C1-C2-C4-C5 126°; C2-C4-C5-O6 62°; C4-C5-O6-H16 -41°; C4-C5-O7-H17 169°; C4-C5-C8-C9 -175°; hydrogen bond O6-H···O3 1.89 Å; hydrogen bond O10-H···O6 1.99 Å,1.0
3,C1-C2-C4-C5 130°; C2-C4-C5-O6 -59°; C4-C5-O6-H16 175°; C4-C5-O7-H17 -45°; C4-C5-C8-C9 160°; hydrogen bond O6-H···O10 2.12 Å; hydrogen bond O7-H···O3 1.89 Å; hydrogen bond O10-H···O7 2.07 Å,3.1
4,C1-C2-C4-C5 179°; C2-C4-C5-O6 61°; C4-C5-O6-H16 -61°; C4-C5-O7-H17 61°; C4-C5-C8-C9 -175°; hydrogen bond O6-H···O3 2.13 Å; hydrogen bond O7-H···O3 2.17 Å; hydrogen bond O10-H···O6 2.01 Å,3.8
5,C1-C2-C4-C5 127°; C2-C4-C5-O6 -59°; C4-C5-O6-H16 164°; C4-C5-O7-H17 -39°; C4-C5-C8-C9 -67°; hydrogen bond O7-H···O3 1.89 Å,6.6

CC(=O)[C@@H]1CC[C@H](COc2ncn(C(F)(F)F)n2)N1:

conformer,shape,ΔE (kJ/mol)
1,C1-C2-C4-C5 -77°; C6-C7-C8-O9 -57°; C7-C8-O9-C10 -177°; C8-O9-C10-N11 -179°; C12-N13-C14-F15 125°; hydrogen bond N19-H···O3 2.15 Å,0.0
2,C1-C2-C4-C5 -79°; C6-C7-C8-O9 64°; C7-C8-O9-C10 -179°; C8-O9-C10-N11 -179°; C12-N13-C14-F15 1°; hydrogen bond N19-H···O3 2.12 Å,0.5
3,C1-C2-C4-C5 -74°; C6-C7-C8-O9 -174°; C7-C8-O9-C10 158°; C8-O9-C10-N11 10°; C12-N13-C14-F15 124°,2.6
4,C1-C2-C4-C5 -79°; C6-C7-C8-O9 60°; C7-C8-O9-C10 82°; C8-O9-C10-N11 -179°; C12-N13-C14-F15 -120°; hydrogen bond N19-H···O3 2.12 Å,3.3
5,C1-C2-C4-C5 -69°; C6-C7-C8-O9 64°; C7-C8-O9-C10 80°; C8-O9-C10-N11 5°; C12-N13-C14-F15 3°,3.6

CP(C)[C@@H]1CNC[C@@H](COc2cnc3ccoc3c2)C1:

conformer,shape,ΔE (kJ/mol)
1,C1-P2-C4-C5 -54°; C7-C8-C9-O10 -68°; C8-C9-O10-C11 178°; C9-O10-C11-C12 1°; P2 on C4 equatorial; C9 on C8 axial,0.0
2,C1-P2-C4-C5 -51°; C7-C8-C9-O10 -61°; C8-C9-O10-C11 -78°; C9-O10-C11-C12 -180°; P2 on C4 axial; C9 on C8 equatorial,0.2
3,C1-P2-C4-C5 -171°; C7-C8-C9-O10 -180°; C8-C9-O10-C11 72°; C9-O10-C11-C12 65°; P2 on C4 equatorial; C9 on C8 axial,2.9
4,C1-P2-C4-C5 -176°; C7-C8-C9-O10 -180°; C8-C9-O10-C11 -178°; C9-O10-C11-C12 -3°; P2 on C4 equatorial; C9 on C8 axial,4.6
5,C1-P2-C4-C5 -175°; C7-C8-C9-O10 167°; C8-C9-O10-C11 68°; C9-O10-C11-C12 -163°; P2 on C4 equatorial; C9 on C8 axial,6.1